Computed tautomers (gas phase, 298.15 K, ±0.5 kcal/mol)

tautomer A                 tautomer B                 ΔH (A to B) (kcal/mol)  ΔG (A to B) (kcal/mol)
C#Cc1cnc(S(C)(=O)=O)[nH]1  C#Cc1c[nH]c(S(C)(=O)=O)n1  0.4                     0.4